**Calculated vibrations (isolated molecules, harmonic)**

**CS(=O)(=O)CC[C@@H](Br)[C@@H]1CO1, C6H11BrO3S**

Vibrational wavenumbers, cm⁻¹: 30, 36, 69, 104, 156, 174, 196, 208, 223, 290, 310, 345, 356, 396, 472, 495, 535, 688, 738, 783, 808, 853, 879, 931, 950, 974, 983, 1021, 1092, 1108, 1130, 1160, 1172, 1177, 1198, 1223, 1243, 1288, 1321, 1353, 1358, 1368, 1388, 1456, 1464, 1464, 1465, 1496, 1534, 3056, 3062, 3075, 3107, 3120, 3133, 3143, 3149, 3168, 3176, 3220
Zero-point energy: 453.8 kJ/mol
Entropy at 298.15 K (vibrations below 60 cm^-1 counted as 60): 471.6 J/(mol K)
Rotational constants (GHz): 1.115, 0.389, 0.321

**CS(=O)(=O)CC[C@@H](Br)CN, C5H12BrNO2S**

Vibrational wavenumbers, cm⁻¹: 33, 58, 96, 114, 172, 195, 203, 206, 257, 294, 320, 333, 372, 393, 493, 525, 591, 630, 697, 776, 823, 880, 900, 930, 967, 984, 1018, 1025, 1095, 1137, 1159, 1174, 1183, 1222, 1264, 1307, 1340, 1353, 1361, 1378, 1408, 1430, 1458, 1464, 1465, 1481, 1524, 1657, 3020, 3061, 3067, 3077, 3079, 3124, 3132, 3143, 3168, 3176, 3497, 3587
Zero-point energy: 474.2 kJ/mol
Entropy at 298.15 K (vibrations below 60 cm^-1 counted as 60): 461.2 J/(mol K)
Rotational constants (GHz): 1.653, 0.385, 0.350

**CS(=O)(=O)CC[C@@H](Br)c1ccc(N)cc1, C10H14BrNO2S**

Vibrational wavenumbers, cm⁻¹: 27, 35, 44, 70, 88, 138, 157, 172, 202, 202, 239, 286, 302, 326, 364, 384, 394, 414, 430, 492, 513, 535, 546, 623, 644, 680, 698, 742, 769, 784, 830, 836, 854, 868, 946, 960, 969, 976, 984, 1021, 1034, 1086, 1099, 1146, 1164, 1170, 1200, 1202, 1221, 1260, 1308, 1315, 1341, 1353, 1358, 1359, 1378, 1397, 1451, 1463, 1464, 1475, 1487, 1559, 1633, 1656, 1674, 3058, 3060, 3062, 3112, 3125, 3148, 3167, 3168, 3173, 3175, 3184, 3195, 3568, 3670
Zero-point energy: 608.1 kJ/mol
Entropy at 298.15 K (vibrations below 60 cm^-1 counted as 60): 533.6 J/(mol K)
Rotational constants (GHz): 0.423, 0.309, 0.198

**CS(=O)(=O)CC[C@@H](Br)c1ccccc1, C10H13BrO2S**

Vibrational wavenumbers, cm⁻¹: 30, 37, 49, 82, 93, 150, 171, 198, 203, 226, 264, 311, 363, 375, 409, 414, 492, 527, 534, 570, 624, 684, 700, 713, 773, 783, 806, 862, 865, 934, 952, 968, 985, 992, 1008, 1015, 1024, 1051, 1088, 1106, 1164, 1171, 1174, 1202, 1204, 1221, 1259, 1314, 1338, 1353, 1357, 1360, 1379, 1398, 1452, 1463, 1464, 1488, 1490, 1533, 1633, 1651, 3059, 3061, 3063, 3112, 3126, 3150, 3168, 3176, 3176, 3183, 3192, 3199, 3209
Zero-point energy: 564.5 kJ/mol
Entropy at 298.15 K (vibrations below 60 cm^-1 counted as 60): 507.6 J/(mol K)
Rotational constants (GHz): 0.540, 0.346, 0.238

**C[S@@](=O)[C@@H](Br)CCC1CC1, C7H13BrOS**

Vibrational wavenumbers, cm⁻¹: 42, 59, 75, 83, 149, 165, 193, 225, 256, 282, 325, 344, 365, 403, 500, 621, 698, 757, 771, 812, 826, 862, 934, 947, 954, 969, 971, 1047, 1064, 1081, 1097, 1110, 1121, 1142, 1177, 1206, 1220, 1228, 1266, 1316, 1332, 1351, 1392, 1433, 1457, 1470, 1474, 1484, 1494, 1520, 3033, 3036, 3048, 3075, 3088, 3111, 3138, 3145, 3150, 3155, 3169, 3225, 3240
Zero-point energy: 500.5 kJ/mol
Entropy at 298.15 K (vibrations below 60 cm^-1 counted as 60): 465.6 J/(mol K)
Rotational constants (GHz): 1.017, 0.559, 0.432

**C[S@@](=O)[C@H](Br)CCC1CC1, C7H13BrOS**

Vibrational wavenumbers, cm⁻¹: 41, 49, 76, 92, 132, 148, 198, 226, 240, 260, 326, 336, 385, 420, 497, 626, 680, 750, 778, 799, 831, 849, 930, 949, 956, 969, 1014, 1049, 1069, 1078, 1093, 1111, 1132, 1142, 1196, 1203, 1225, 1234, 1273, 1327, 1333, 1335, 1387, 1432, 1458, 1471, 1474, 1485, 1500, 1520, 3022, 3032, 3053, 3065, 3090, 3102, 3139, 3147, 3155, 3160, 3166, 3227, 3241
Zero-point energy: 500.5 kJ/mol
Entropy at 298.15 K (vibrations below 60 cm^-1 counted as 60): 468.5 J/(mol K)
Rotational constants (GHz): 1.013, 0.465, 0.359